**Computed bonds broken and formed (isolated molecules, 298.15 K, bond dissociation enthalpies in kJ/mol, ±2 kJ/mol)**

O=CCCC(=O)Cc1ccccc1 + hydrogen sulfide (S) -> O=CS + CCC(=O)Cc1ccccc1
Broken: C-C in O=CCCC(=O)Cc1ccccc1 356.6, S-H in hydrogen sulfide (S) 380.5
Formed: C-S in O=CS 309.2, C-H in CCC(=O)Cc1ccccc1 425.3
ΔH = 737.1 - 734.5 = 2.6 kJ/mol

C=CCC(=O)C(=O)C(C)(C)C + hydrogen bromide (Br) -> CC(C)(C)Br + C=CCC(=O)C=O
Broken: C-C in C=CCC(=O)C(=O)C(C)(C)C 331.4, Br-H in hydrogen bromide (Br) 364.7
Formed: C-Br in CC(C)(C)Br 297.3, C-H in C=CCC(=O)C=O 369.4
ΔH = 696.1 - 666.7 = 29.4 kJ/mol

C#Cc1coc(O)n1 + ammonia (N) -> Nc1coc(O)n1 + acetylene (C#C)
Broken: C-C in C#Cc1coc(O)n1 607.4, N-H in ammonia (N) 448.6
Formed: C-N in Nc1coc(O)n1 462.1, C-H in acetylene (C#C) 557.2
ΔH = 1056.0 - 1019.3 = 36.7 kJ/mol